Conformers (computed, isolated molecules, atoms numbered as in the SMILES, hydrogens last, ±0.004 eV)

CC(=O)[C@H]1CCC[C@@H]2CC[C@@H]21:

| conformer | shape | energy above the lowest (eV) |
| --- | --- | --- |
| 1 | C1-C2-C4-C5 172° | 0.000 |
| 2 | C1-C2-C4-C5 64° | 0.018 |
| 3 | C1-C2-C4-C5 -40° | 0.023 |
| 4 | C1-C2-C4-C5 158° | 0.049 |
| 5 | C1-C2-C4-C5 175° | 0.095 |

CC(=O)[C@H]1CCC[C@H]2CCC[C@](OC(C)C)(B(O)O)[C@H]21:

| conformer | shape | energy above the lowest (eV) |
| --- | --- | --- |
| 1 | C1-C2-C4-C5 -1°; C11-C12-O13-C14 -63°; C12-O13-C14-C15 -132°; C11-C12-B17-O18 133°; C12-B17-O18-H45 175°; C2 on C4 equatorial; C9 on C8 equatorial; C12 on C20 axial; C7 on C8 axial; O13 on C12 axial; B17 on C12 equatorial; C4 on C20 equatorial | 0.000 |
| 2 | C1-C2-C4-C5 128°; C11-C12-O13-C14 -68°; C12-O13-C14-C15 -116°; C11-C12-B17-O18 90°; C12-B17-O18-H45 178°; C2 on C4 equatorial; C9 on C8 equatorial; C12 on C20 axial; C7 on C8 axial; O13 on C12 axial; B17 on C12 equatorial; C4 on C20 equatorial | 0.054 |